# Proton affinities (calculated, gas phase, 298.15 K, from a machine-learned potential, ±2 kJ/mol)

## CS(=O)(=O)c1ncccc1C1CC1

ion formed: atom; proton affinity (kJ/mol)
CS(=O)(=O)c1[nH+]cccc1C1CC1: N; 925.7
CS(=O)(=[OH+])c1ncccc1C1CC1: O; 863.0

## N=C(N)CCF

NC(=[NH2+])CCF: N; 974.5

## CSCC(=O)N(C)COC(C)=O

CSCC(=[OH+])N(C)COC(C)=O: O; 933.7

## COC(=O)c1cnc(OC(C)=O)nc1

COC(=O)c1cnc(OC(C)=O)[nH+]c1: N; 907.4
COC(=[OH+])c1cnc(OC(C)=O)nc1: O; 809.0
C[OH+]C(=O)c1cnc(OC(C)=O)nc1: O; 720.2

## Oc1ncc(C2CC2)cn1

Oc1ncc(C2CC2)c[nH+]1: N; 918.1
[OH2+]c1ncc(C2CC2)cn1: O; 752.5

## NC(=O)CC(=O)NCC=O

NC(=[OH+])CC(=O)NCC=O: O; 921.7
NC(=O)CC(=[OH+])NCC=O: O; 913.7

## CSCC(C)C[N+](=O)[O-]

C[SH+]CC(C)C[N+](=O)[O-]: S; 841.8

## C#Cc1ccccc1C(O)c1nn[nH]c1Sc1ncsn1

C#Cc1ccccc1C(O)c1[nH+]n[nH]c1Sc1ncsn1: N; 961.0
C#Cc1ccccc1C(O)c1n[nH+][nH]c1Sc1ncsn1: N; 907.6
C#Cc1ccccc1C(O)c1nn[nH]c1Sc1nsc[nH+]1: N; 904.5
C#Cc1ccccc1C(O)c1nn[nH]c1Sc1ncs[nH+]1: N; 890.7
C#Cc1ccccc1C(O)c1nn[nH]c1[SH+]c1ncsn1: S; 783.1